A relaxed molecule, calculated positions (Å). Atoms in the order of the SMILES, hydrogens last

# CC(=O)CC#CCC=O

Positions:
C1 -1.133 -0.583 1.960
C2 -1.706 0.723 1.486
O3 -2.849 1.052 1.699
C4 -0.770 1.674 0.740
C5 0.166 1.011 -0.162
C6 0.939 0.452 -0.900
C7 1.836 -0.275 -1.793
C8 1.235 -1.606 -2.197
O9 1.852 -2.640 -2.191
H10 -0.186 -0.418 2.474
H11 -1.844 -1.074 2.616
H12 -0.919 -1.217 1.101
H13 -0.208 2.222 1.503
H14 -1.388 2.396 0.210
H15 2.806 -0.456 -1.336
H16 1.995 0.306 -2.706
H17 0.177 -1.571 -2.507